Calculated positions (Å), relaxed molecules. Atoms in the order of the SMILES, hydrogens last

{"atoms": ["C", "O", "C", "O", "C", "O", "C", "O", "C", "C", "C", "C", "C", "H", "H", "H", "H", "H", "H", "H", "H", "H", "H", "H", "H", "H", "H"],
 "positions": [[-0.717, -4.435, 1.8], [-0.018, -3.319, 2.365], [-0.542, -2.127, 2.057], [-1.523, -1.961, 1.388], [0.273, -1.028, 2.708], [-0.145, 0.246, 2.262], [0.186, 0.514, 0.974], [0.846, -0.245, 0.307], [-0.373, 1.813, 0.569], [-0.189, 2.372, -0.634], [0.591, 1.834, -1.797], [-0.313, 0.931, -2.641], [1.146, 2.982, -2.631], [-0.739, -4.35, 0.717], [-1.735, -4.472, 2.178], [-0.161, -5.313, 2.107], [1.326, -1.198, 2.501], [0.103, -1.047, 3.781], [-0.98, 2.308, 1.313], [-0.689, 3.321, -0.806], [1.41, 1.225, -1.419], [0.235, 0.557, -3.506], [-1.181, 1.484, -3.003], [-0.661, 0.082, -2.056], [1.727, 2.6, -3.47], [0.335, 3.593, -3.034], [1.793, 3.629, -2.037]]}

Bonds of each atom but hydrogen, with their lengths:
C1: O2 1.433, H14 1.087, H15 1.087, H16 1.084
O2: C1 1.433, C3 1.338
C3: O2 1.338, O4 1.199, C5 1.515
O4: C3 1.199
C5: C3 1.515, O6 1.413, H17 1.087, H18 1.087
O6: C5 1.413, C7 1.357
C7: O6 1.357, O8 1.207, C9 1.471
O8: C7 1.207
C9: C7 1.471, C10 1.339, H19 1.080
C10: C9 1.339, C11 1.500, H20 1.086
C11: C10 1.500, C12 1.531, C13 1.524, H21 1.088
C12: C11 1.531, H22 1.090, H23 1.091, H24 1.088
C13: C11 1.524, H25 1.090, H26 1.092, H27 1.091

Double bonds: C3=O4, C7=O8, C9=C10

SMILES: COC(=O)COC(=O)/C=C\C(C)C

{"atoms": ["C", "O", "C", "O", "C", "C", "O", "O", "N", "C", "C", "C", "C", "O", "H", "H", "H", "H", "H", "H", "H", "H", "H", "H", "H"],
 "positions": [[3.088, -1.106, 0.541], [2.327, -0.239, 1.4], [1.051, -0.59, 1.548], [0.545, -1.564, 1.051], [0.316, 0.376, 2.45], [-1.123, 0.517, 2.023], [-2.087, 0.295, 2.682], [-1.127, 0.963, 0.727], [-2.431, 1.107, 0.193], [-2.33, 1.324, -1.06], [-1.055, 1.412, -1.843], [-0.175, 0.164, -1.784], [-0.864, -1.17, -1.8], [1.029, 0.278, -1.759], [3.061, -2.123, 0.919], [2.676, -1.069, -0.464], [4.097, -0.712, 0.561], [0.33, -0.011, 3.466], [0.808, 1.345, 2.431], [-3.289, 1.454, -1.545], [-0.45, 2.247, -1.491], [-1.295, 1.585, -2.893], [-0.151, -1.948, -2.05], [-1.26, -1.369, -0.804], [-1.697, -1.168, -2.502]]}

Bonds of each atom but hydrogen, with their lengths:
C1: O2 1.438, H15 1.085, H16 1.087, H17 1.083
O2: C1 1.438, C3 1.332
C3: O2 1.332, O4 1.205, C5 1.512
O4: C3 1.205
C5: C3 1.512, C6 1.508, H18 1.087, H19 1.087
C6: C5 1.508, O7 1.189, O8 1.371
O7: C6 1.189
O8: C6 1.371, N9 1.416
N9: O8 1.416, C10 1.276
C10: N9 1.276, C11 1.499, H20 1.082
C11: C10 1.499, C12 1.528, H21 1.090, H22 1.091
C12: C11 1.528, C13 1.502, O14 1.210
C13: C12 1.502, H23 1.085, H24 1.090, H25 1.089
O14: C12 1.210

Double bonds: C3=O4, C6=O7, N9=C10, C12=O14

SMILES: COC(=O)CC(=O)O/N=C\CC(C)=O